**Bonds broken and formed, computed (gas phase, 298.15 K, bond dissociation enthalpies in kJ/mol, ±2 kJ/mol)**

Cc1ccc(COC(=O)CO)cc1 + chloromethane (CCl) -> CC(=O)OCc1ccc(C)cc1 + OCCl: ΔH -11.9 kJ/mol
  broken: C-C in Cc1ccc(COC(=O)CO)cc1 379.3, C-Cl in chloromethane (CCl) 349.7
  formed: C-C in CC(=O)OCc1ccc(C)cc1 392.8, C-Cl in OCCl 348.1

O=C(OC[N+](=O)[O-])C(O)C1CC1 + methane (C) -> methanol (CO) + O=C(CC1CC1)OC[N+](=O)[O-]: ΔH 34.0 kJ/mol
  broken: O-C in O=C(OC[N+](=O)[O-])C(O)C1CC1 356.0, C-H in methane (C) 438.0
  formed: O-C in methanol (CO) 384.1, C-H in O=C(CC1CC1)OC[N+](=O)[O-] 375.9